Enthalpies of homolysis, computed (isolated molecules, 298.15 K, some bonds left out, ±2 kJ/mol):

**O=C(C=CO)CC1CO1**

| bond | radicals formed | enthalpy of homolysis (kJ/mol) |
| --- | --- | --- |
| C-O | [CH]=CC(=O)CC1CO1 + hydroxyl radical, [OH] | 501 |
| C-H | O=C([C]=CO)CC1CO1 + hydrogen atom, [H] | 488 |
| C-C | O=[C]CC1CO1 + [CH]=CO | 452 |
| C-H | O=C(C=CO)CC1[CH]O1 + hydrogen atom, [H] | 435 |
| C-H | O=C(C=CO)C[C]1CO1 + hydrogen atom, [H] | 428 |
| O-H | [O]C=CC(=O)CC1CO1 + hydrogen atom, [H] | 395 |
| C-H | O=C([CH]C1CO1)C=CO + hydrogen atom, [H] | 377 |
| C-C | [CH2]C(=O)C=CO + [CH]1CO1 | 375 |
| C-C | O=[C]C=CO + [CH2]C1CO1 | 357 |

**O=C(C=CO)CCCO**

| bond | radicals formed | enthalpy of homolysis (kJ/mol) |
| --- | --- | --- |
| C-O | [CH]=CC(=O)CCCO + hydroxyl radical, [OH] | 500 |
| C-H | O=C([C]=CO)CCCO + hydrogen atom, [H] | 488 |
| C-C | O=[C]CCCO + [CH]=CO | 452 |
| O-H | [O]CCCC(=O)C=CO + hydrogen atom, [H] | 439 |
| C-H | O=C(C=CO)C[CH]CO + hydrogen atom, [H] | 413 |
| C-H | O=C(C=CO)CC[CH]O + hydrogen atom, [H] | 401 |
| C-O | [CH2]CCC(=O)C=CO + hydroxyl radical, [OH] | 399 |
| O-H | [O]C=CC(=O)CCCO + hydrogen atom, [H] | 398 |
| C-H | O=C([CH]CCO)C=CO + hydrogen atom, [H] | 386 |
| C-C | O=[C]C=CO + [CH2]CCO | 375 |
| C-C | [CH2]CC(=O)C=CO + [CH2]O | 366 |
| C-C | [CH2]C(=O)C=CO + [CH2]CO | 356 |

**O=C(C=CO)COC(F)(F)F**

| bond | radicals formed | enthalpy of homolysis (kJ/mol) |
| --- | --- | --- |
| C-F | O=C(C=CO)CO[C](F)F + fluorine atom, [F] | 536 |
| C-O | [CH]=CC(=O)COC(F)(F)F + hydroxyl radical, [OH] | 505 |
| C-H | O=C([C]=CO)COC(F)(F)F + hydrogen atom, [H] | 492 |
| C-C | O=[C]COC(F)(F)F + [CH]=CO | 458 |
| C-O | [O]CC(=O)C=CO + F[C](F)F | 433 |
| O-H | [O]C=CC(=O)COC(F)(F)F + hydrogen atom, [H] | 398 |
| C-H | O=C([CH]OC(F)(F)F)C=CO + hydrogen atom, [H] | 378 |
| C-O | [CH2]C(=O)C=CO + [O]C(F)(F)F | 375 |
| C-C | O=[C]C=CO + [CH2]OC(F)(F)F | 360 |